Bonds broken and formed, calculated (isolated molecules, 298.15 K, bond dissociation enthalpies in kJ/mol, from a machine-learned potential, ±2 kJ/mol)

C=C(O)CCC(=O)O + hydrogen chloride (Cl) -> O=C(O)CCCl + vinyl alcohol (C=CO): ΔH 54.4 kJ/mol
  broken: C-C in C=C(O)CCC(=O)O 432.3, Cl-H in hydrogen chloride (Cl) 431.1
  formed: C-Cl in O=C(O)CCCl 351.5, C-H in vinyl alcohol (C=CO) 457.5